Conformers, computed (isolated molecules, atoms numbered as in the SMILES, hydrogens last, ±0.004 eV)

C1CO[C@@H]2COCN[C@H]2C1

conformer: shape, relative energy (eV)
1: differs in other angles, 0.000
2: differs in other angles, 0.115
3: differs in other angles, 0.330

COCCSC(=O)CCC(=O)O

1: C1-O2-C3-C4 173°; O2-C3-C4-S5 -69°; C3-C4-S5-C6 -85°; C4-S5-C6-O7 0°; S5-C6-C8-C9 -163°, 0.000
2: C1-O2-C3-C4 -80°; O2-C3-C4-S5 179°; C3-C4-S5-C6 -81°; C4-S5-C6-O7 -1°; S5-C6-C8-C9 -158°, 0.022
3: C1-O2-C3-C4 -176°; O2-C3-C4-S5 67°; C3-C4-S5-C6 85°; C4-S5-C6-O7 2°; S5-C6-C8-C9 -147°, 0.041
4: C1-O2-C3-C4 175°; O2-C3-C4-S5 -67°; C3-C4-S5-C6 -87°; C4-S5-C6-O7 3°; S5-C6-C8-C9 -156°, 0.043
5: C1-O2-C3-C4 -170°; O2-C3-C4-S5 67°; C3-C4-S5-C6 79°; C4-S5-C6-O7 6°; S5-C6-C8-C9 35°, 0.058

NS(=O)(=O)c1ncc(F)c2ncccc12

1: H16-N1-S2-O3 178°; N1-S2-C5-N6 -1°, 0.000
2: H16-N1-S2-O3 147°; N1-S2-C5-N6 107°, 0.182

C/C(S)=C/C#N

1: C1-C2-S3-H10 -180°, 0.000
2: C1-C2-S3-H10 2°, 0.068

Cc1ccc(OCCN(C)COC(=O)c2ccns2)cc1

1: C4-C5-O6-C7 165°; C5-O6-C7-C8 -160°; O6-C7-C8-N9 81°; C7-C8-N9-C10 78°; C8-N9-C11-O12 81°, 0.000
2: C4-C5-O6-C7 0°; C5-O6-C7-C8 -180°; O6-C7-C8-N9 -80°; C7-C8-N9-C10 71°; C8-N9-C11-O12 -70°, 0.121
3: C4-C5-O6-C7 -2°; C5-O6-C7-C8 -180°; O6-C7-C8-N9 -81°; C7-C8-N9-C10 70°; C8-N9-C11-O12 -71°, 0.121
4: C4-C5-O6-C7 179°; C5-O6-C7-C8 179°; O6-C7-C8-N9 -80°; C7-C8-N9-C10 74°; C8-N9-C11-O12 -66°, 0.145
5: C4-C5-O6-C7 4°; C5-O6-C7-C8 178°; O6-C7-C8-N9 -62°; C7-C8-N9-C10 -66°; C8-N9-C11-O12 66°, 0.193

C=C(O)/C=C/c1ccccc1

1: C1-C2-O3-H14 0°; C1-C2-C4-C5 180°; C4-C5-C6-C7 177°, 0.000
2: C1-C2-O3-H14 164°; C1-C2-C4-C5 173°; C4-C5-C6-C7 1°, 0.077
3: C1-C2-O3-H14 3°; C1-C2-C4-C5 28°; C4-C5-C6-C7 -171°, 0.125
4: C1-C2-O3-H14 -164°; C1-C2-C4-C5 39°; C4-C5-C6-C7 15°, 0.178